Computed geometry and vibrations (gas phase, Å, at the energy minimum):

**C=CC/N=C\CC(=O)O, C6H9NO2**

18
C=CC/N=C\CC(=O)O C6H9NO2
C -1.4796 1.7135 1.1919
C -1.6175 0.4541 1.6001
C -1.5982 -0.7588 0.7136
N -1.4937 -0.4247 -0.6966
C -0.3335 -0.3414 -1.2083
C 0.9760 -0.5589 -0.4933
C 2.1669 -0.1960 -1.3371
O 2.1464 0.1344 -2.4920
O 3.3075 -0.2944 -0.6257
H -1.5083 2.5288 1.8995
H -1.3525 1.9565 0.1466
H -1.7618 0.2453 2.6540
H -2.5327 -1.3040 0.8543
H -0.7959 -1.4260 1.0502
H -0.2634 -0.0826 -2.2603
H 1.0217 0.0167 0.4323
H 1.0930 -1.6060 -0.2032
H 4.0254 -0.0566 -1.2260

Harmonic vibrations (cm^-1): 21, 33, 70, 123, 191, 229, 288, 407, 447, 510, 551, 578, 628, 654, 666, 818, 914, 920, 945, 981, 1016, 1016, 1039, 1086, 1121, 1160, 1226, 1261, 1295, 1322, 1370, 1380, 1427, 1444, 1450, 1512, 1692, 1709, 1824, 2996, 3047, 3067, 3093, 3145, 3151, 3163, 3248, 3770
Zero-point energy: 91.5 kcal/mol
Entropy at 298.15 K (vibrations below 60 cm^-1 counted as 60): 408.1 J/(mol K)
Rotational constants (GHz): 3.200, 0.797, 0.745

**NNc1cccnc1OCc1cccc2ncccc12, C15H14N4O**

34
NNc1cccnc1OCc1cccc2ncccc12 C15H14N4O
N -3.9511 0.3271 -1.5358
N -2.5680 0.1783 -1.3192
C -1.6734 0.8287 -2.1565
C -1.9528 1.2372 -3.4466
C -0.9415 1.8372 -4.2089
C 0.3033 2.0121 -3.6513
N 0.5933 1.6319 -2.3881
C -0.3572 1.0691 -1.6888
O -0.1300 0.6734 -0.4138
C 1.1795 0.9454 0.1067
C 1.2363 0.3953 1.4968
C 1.3298 1.2450 2.5702
C 1.4002 0.7508 3.8925
C 1.3738 -0.5969 4.1274
C 1.2764 -1.5071 3.0462
N 1.2558 -2.8380 3.3431
C 1.1692 -3.6810 2.3404
C 1.0947 -3.2942 0.9844
C 1.1093 -1.9612 0.6741
C 1.2054 -1.0123 1.7196
H -4.2371 -0.3250 -2.2530
H -4.1575 1.2654 -1.8664
H -2.3338 0.2543 -0.3432
H -2.9370 1.0861 -3.8660
H -1.1358 2.1579 -5.2214
H 1.1103 2.4719 -4.2032
H 1.3541 2.0204 0.1054
H 1.9229 0.4897 -0.5481
H 1.3508 2.3133 2.3997
H 1.4738 1.4465 4.7162
H 1.4255 -1.0070 5.1256
H 1.1533 -4.7329 2.5995
H 1.0222 -4.0491 0.2152
H 1.0354 -1.6323 -0.3526

Harmonic vibrations (cm^-1): 18, 25, 45, 102, 115, 118, 168, 179, 191, 214, 273, 289, 300, 361, 370, 427, 448, 474, 480, 507, 510, 526, 566, 584, 588, 594, 625, 666, 688, 739, 758, 774, 797, 816, 822, 831, 847, 883, 910, 913, 934, 944, 968, 969, 993, 996, 1000, 1032, 1038, 1087, 1088, 1092, 1117, 1168, 1174, 1175, 1228, 1250, 1252, 1273, 1274, 1283, 1324, 1332, 1353, 1377, 1398, 1405, 1434, 1447, 1475, 1489, 1507, 1518, 1527, 1544, 1620, 1639, 1646, 1648, 1663, 1691, 3057, 3107, 3163, 3178, 3191, 3195, 3195, 3198, 3211, 3212, 3216, 3445, 3560, 3607
Zero-point energy: 170.8 kcal/mol
Entropy at 298.15 K (vibrations below 60 cm^-1 counted as 60): 532.6 J/(mol K)
Rotational constants (GHz): 0.648, 0.186, 0.173

**C#C[C@@]1(C)NCC[C@@H]1N, C7H12N2**

21
C#C[C@@]1(C)NCC[C@@H]1N C7H12N2
C -1.9950 -2.0956 0.0384
C -1.0270 -1.3946 -0.1309
C 0.1410 -0.5143 -0.3436
C 1.2795 -1.3188 -0.9474
N -0.1831 0.6462 -1.1764
C -1.1125 1.4634 -0.3867
C -0.6145 1.2865 1.0614
C 0.4757 0.2029 0.9953
N 1.7893 0.8231 1.0375
H -2.8423 -2.7188 0.1851
H 1.5784 -2.1232 -0.2759
H 0.9633 -1.7674 -1.8883
H 2.1297 -0.6698 -1.1424
H -0.5829 0.3657 -2.0627
H -1.0729 2.4975 -0.7230
H -2.1443 1.1115 -0.4749
H -0.1853 2.1983 1.4691
H -1.4306 0.9769 1.7095
H 0.4046 -0.4976 1.8256
H 1.9099 1.4055 0.2163
H 2.5188 0.1227 1.0141

Harmonic vibrations (cm^-1): 72, 132, 134, 218, 237, 289, 318, 335, 408, 443, 508, 540, 630, 645, 654, 670, 768, 817, 839, 886, 905, 939, 946, 1010, 1050, 1087, 1131, 1166, 1186, 1194, 1206, 1262, 1282, 1304, 1315, 1358, 1405, 1421, 1438, 1496, 1498, 1504, 1533, 1663, 2151, 3015, 3045, 3082, 3091, 3095, 3121, 3137, 3141, 3459, 3486, 3532, 3578
Zero-point energy: 115.5 kcal/mol
Entropy at 298.15 K (vibrations below 60 cm^-1 counted as 60): 389.4 J/(mol K)
Rotational constants (GHz): 2.148, 1.614, 1.307

**C#Cc1cccc(S(=O)(=O)NCC(=O)OC)c1, C11H11NO4S**

28
C#Cc1cccc(S(=O)(=O)NCC(=O)OC)c1 C11H11NO4S
C 2.8499 3.1482 -2.0643
C 2.0551 2.2549 -1.9032
C 1.1065 1.2010 -1.7168
C -0.2214 1.3669 -2.1307
C -1.1434 0.3433 -1.9661
C -0.7596 -0.8576 -1.3770
C 0.5571 -1.0112 -0.9560
S 1.0263 -2.4868 -0.1074
O 0.0501 -3.4763 -0.4231
O 2.4209 -2.6939 -0.3036
N 0.8533 -2.1544 1.4911
C -0.4637 -1.7699 1.9598
C -0.6672 -0.2685 1.9204
O 0.2322 0.5310 1.8815
O -1.9617 0.0473 1.9723
C -2.2292 1.4579 1.9616
C 1.4956 -0.0003 -1.1235
H 3.5526 3.9318 -2.2035
H -0.5148 2.3002 -2.5891
H -2.1607 0.4750 -2.3050
H -1.4578 -1.6735 -1.2582
H 1.5873 -1.5304 1.8053
H -1.2227 -2.2769 1.3696
H -0.5898 -2.0948 2.9933
H -1.8636 1.8946 1.0357
H -1.7416 1.9396 2.8043
H -3.3061 1.5489 2.0336
H 2.5163 -0.1463 -0.8012

Harmonic vibrations (cm^-1): 23, 31, 50, 64, 101, 110, 141, 153, 170, 202, 203, 236, 275, 310, 349, 354, 365, 402, 453, 475, 507, 524, 540, 578, 592, 614, 637, 642, 666, 695, 700, 725, 814, 850, 872, 919, 929, 947, 1004, 1013, 1018, 1040, 1106, 1117, 1150, 1185, 1186, 1198, 1217, 1235, 1237, 1278, 1297, 1336, 1375, 1410, 1444, 1470, 1480, 1487, 1497, 1506, 1508, 1614, 1642, 1799, 2170, 3067, 3069, 3140, 3151, 3186, 3193, 3207, 3212, 3215, 3461, 3541
Zero-point energy: 131.1 kcal/mol
Entropy at 298.15 K (vibrations below 60 cm^-1 counted as 60): 542.5 J/(mol K)
Rotational constants (GHz): 0.511, 0.402, 0.292

**C#Cc1ncc(OCOC(=O)c2ccccc2C#N)nn1, C14H8N4O3**

29
C#Cc1ncc(OCOC(=O)c2ccccc2C#N)nn1 C14H8N4O3
C 2.5382 3.2733 -3.4988
C 2.5440 2.4879 -2.5857
C 2.5627 1.5440 -1.5071
N 3.4902 0.5564 -1.5668
C 3.4591 -0.2947 -0.5751
C 2.5136 -0.1360 0.4547
O 2.5143 -1.0521 1.4412
C 1.4937 -0.9300 2.4013
O 0.2608 -1.2226 1.7658
C -0.7403 -0.3436 1.9732
O -0.7757 0.4368 2.8852
C -1.8311 -0.4881 0.9690
C -3.0916 -0.0395 1.3543
C -4.1707 -0.1183 0.4856
C -3.9949 -0.6349 -0.7930
C -2.7418 -1.0695 -1.1990
C -1.6544 -1.0055 -0.3236
C -0.3858 -1.4369 -0.8413
N 0.5978 -1.7786 -1.3479
N 1.6507 0.8498 0.4701
N 1.6693 1.7257 -0.5451
H 2.5331 3.9661 -4.3031
H 4.1624 -1.1164 -0.5609
H 1.4542 0.0669 2.8302
H 1.7036 -1.6933 3.1408
H -3.2019 0.3731 2.3462
H -5.1433 0.2273 0.8035
H -4.8283 -0.6921 -1.4778
H -2.5878 -1.4553 -2.1960

Harmonic vibrations (cm^-1): 17, 29, 53, 61, 81, 114, 118, 125, 162, 171, 212, 228, 260, 298, 328, 365, 384, 391, 419, 458, 464, 482, 510, 536, 563, 577, 595, 636, 656, 661, 667, 670, 700, 735, 771, 785, 805, 811, 851, 869, 908, 954, 988, 1010, 1016, 1055, 1061, 1084, 1110, 1128, 1147, 1176, 1181, 1216, 1269, 1286, 1301, 1316, 1327, 1330, 1363, 1422, 1466, 1483, 1521, 1525, 1569, 1613, 1618, 1647, 1796, 2185, 2280, 3110, 3188, 3194, 3196, 3206, 3215, 3220, 3464
Zero-point energy: 125.5 kcal/mol
Entropy at 298.15 K (vibrations below 60 cm^-1 counted as 60): 563.8 J/(mol K)
Rotational constants (GHz): 0.488, 0.241, 0.197